## Heats of reaction (computed, gas phase, 298.15 K, ±0.5 to 1 kcal/mol)

| reaction | type | ΔH (kcal/mol) |
| --- | --- | --- |
| ethane (CC) + CSC(C)C → CSC(C)(C)C + methane (C) | reverse of the exchange of groups with methane | -5.0 |
| CSC(C)(C)CCl + hydrogen chloride (Cl) → CSC(C)(C)C + chlorine (ClCl) | reverse of the chlorination of a saturated carbon | 28.7 |
| Cc1ccc(CC(=O)ON=CC(N)=O)c([N+](=O)[O-])c1 + water (O) → Cc1ccc(CC(=O)ON=CC(N)=O)cc1 + nitric acid (O[N+](=O)[O-]) | reverse of the nitration of the aromatic ring with nitric acid | 29.2 |
| NC(=O)C=NOC(=O)Cc1ccc(CCl)cc1 + hydrogen chloride (Cl) → Cc1ccc(CC(=O)ON=CC(N)=O)cc1 + chlorine (ClCl) | reverse of the chlorination of a saturated carbon | 27.0 |
| CC(=O)OC1=CCC1Cl + hydrogen chloride (Cl) → CC(=O)OC1=CCC1 + chlorine (ClCl) | reverse of the chlorination of a saturated carbon | 29.8 |
| CC(=O)OC1(Br)CCC1Br → CC(=O)OC1=CCC1 + bromine (BrBr) | reverse of the addition of bromine to the C=C bond | 31.5 |
| COc1cccc(C(=O)NCN(C)C)c1Cl + hydrogen chloride (Cl) → COc1cccc(C(=O)NCN(C)C)c1 + chlorine (ClCl) | reverse of the chlorination of the aromatic ring | 24.7 |
| COc1cccc(C(=O)NCN(C)CCl)c1 + hydrogen chloride (Cl) → COc1cccc(C(=O)NCN(C)C)c1 + chlorine (ClCl) | reverse of the chlorination of a saturated carbon | 35.0 |
| COC(=O)C(CC#N)Cc1ccc(N)cc1 + water (O) → N#CCC(Cc1ccc(N)cc1)C(=O)O + methanol (CO) | reverse of the esterification with methanol | 6.4 |
| N#CCC(C(=O)O)C(Cl)c1ccc(N)cc1 + hydrogen chloride (Cl) → N#CCC(Cc1ccc(N)cc1)C(=O)O + chlorine (ClCl) | reverse of the chlorination of a saturated carbon | 27.8 |
| CCc1ccc(Cl)cc1 + CN(C)CN → CN(C)C(N)Cc1ccc(Cl)cc1 + methane (C) | reverse of the exchange of groups with methane | -5.8 |
| CN(C)C(N)Cc1ccc(Cl)cc1Cl + hydrogen chloride (Cl) → CN(C)C(N)Cc1ccc(Cl)cc1 + chlorine (ClCl) | reverse of the chlorination of the aromatic ring | 29.4 |